Calculated effects of one substituent (isolated molecules, 298.15 K, ±0.5 kcal/mol):

Bond dissociation enthalpy

substituent	molecule	product	bond dissociation enthalpy (kcal/mol)
H	ClCc1ncccn1	ClCc1n[c]ccn1 + [H]	106.9
aminomethyl	NCc1ccnc(CCl)n1	NCc1c[c]nc(CCl)n1 + [H]	107.0
allyl	C=CCc1ccnc(CCl)n1	C=CCc1c[c]nc(CCl)n1 + [H]	107.0
4-methoxyphenyl	COc1ccc(-c2ccnc(CCl)n2)cc1	COc1ccc(-c2c[c]nc(CCl)n2)cc1 + [H]	107.2
ethynyl	C#Cc1ccnc(CCl)n1	C#Cc1c[c]nc(CCl)n1 + [H]	107.4
dimethylamino	CN(C)c1ccnc(CCl)n1	CN(C)c1c[c]nc(CCl)n1 + [H]	107.4
nitro	O=[N+]([O-])c1ccnc(CCl)n1	O=[N+]([O-])c1c[c]nc(CCl)n1 + [H]	108.5

Deprotonation enthalpy

substituent	molecule	product	deprotonation enthalpy (kcal/mol)
methylsulfonyl	CS(=O)(=O)C(O)(C#N)CN	CS(=O)(=O)C([O-])(C#N)CN	332.3
fluoro	N#CC(O)(F)CN	N#CC([O-])(F)CN	334.9
2-hydroxyethyl	N#CC(O)(CN)CCO	N#CC([O-])(CN)CCO	340.9
isopropenyl	C=C(C)C(O)(C#N)CN	C=C(C)C([O-])(C#N)CN	350.1
methyl	CC(O)(C#N)CN	CC([O-])(C#N)CN	353.3
H	N#CC(O)CN	N#CC([O-])CN	353.4

substituent	molecule	product	deprotonation enthalpy (kcal/mol)
H	O=C(O)CC(=O)O	O=C([O-])CC(=O)O	319.1
hydroxy	O=C(O)CC(=O)OO	O=C([O-])CC(=O)OO	320.4
4-cyanophenyl	N#Cc1ccc(OC(=O)CC(=O)O)cc1	N#Cc1ccc(OC(=O)CC(=O)[O-])cc1	325.2
propynyl	CC#COC(=O)CC(=O)O	CC#COC(=O)CC(=O)[O-]	331.6
mercapto	O=C(O)CC(=O)OS	O=C([O-])CC(=O)OS	331.8
methylthio	CSOC(=O)CC(=O)O	CSOC(=O)CC(=O)[O-]	332.0
4-methoxyphenyl	COc1ccc(OC(=O)CC(=O)O)cc1	COc1ccc(OC(=O)CC(=O)[O-])cc1	332.5
benzyl	O=C(O)CC(=O)OCc1ccccc1	O=C([O-])CC(=O)OCc1ccccc1	333.2
isopropenyl	C=C(C)OC(=O)CC(=O)O	C=C(C)OC(=O)CC(=O)[O-]	333.5
4-aminophenyl	Nc1ccc(OC(=O)CC(=O)O)cc1	Nc1ccc(OC(=O)CC(=O)[O-])cc1	333.6
dimethylphosphino	CP(C)OC(=O)CC(=O)O	CP(C)OC(=O)CC(=O)[O-]	334.0
vinyl	C=COC(=O)CC(=O)O	C=COC(=O)CC(=O)[O-]	334.1